Acidities (calculated, isolated molecules, 298.15 K, machine-learned potential, ±0.4 kcal/mol):

**C=CCN=CCCO**

ion formed: atom | deprotonation enthalpy (kcal/mol)
C=CCN=CCC[O-]: O | 373.1

**O=C(O)C=CCl**

O=C([O-])C=CCl: O | 337.1

**N#Cc1nc[nH]n1**

N#Cc1nc[n-]n1: N | 324.7

**CCC(=O)C(C)=O**

C[CH-]C(=O)C(C)=O: C | 354.9
[CH2-]C(=O)C(=O)CC: C | 356.0